Computed acidities of O=C(O)CNS(=O)(=O)CF (gas phase, 298.15 K, machine-learned potential, ±2 kJ/mol)

| ion formed | atom | deprotonation enthalpy (kJ/mol) |
| --- | --- | --- |
| O=C([O-])CNS(=O)(=O)CF | O | 1355.3 |
| O=C(O)C[N-]S(=O)(=O)CF | N | 1361.8 |
| O=C(O)[CH-]NS(=O)(=O)CF | C | 1451.7 |
| O=C(O)CNS(=O)(=O)[CH-]F | C | 1487.1 |